Computed vibrations of C=C(/C=C\c1ccc(C)cc1)C1CC1, C14H16 (isolated molecules, harmonic)

Vibrational wavenumbers, cm⁻¹: 21, 28, 37, 70, 78, 150, 193, 208, 256, 306, 331, 347, 410, 420, 466, 486, 499, 619, 648, 690, 695, 726, 736, 777, 787, 809, 830, 840, 854, 863, 889, 925, 942, 968, 976, 987, 988, 1008, 1040, 1049, 1064, 1074, 1119, 1130, 1142, 1182, 1202, 1208, 1224, 1241, 1249, 1292, 1324, 1343, 1407, 1417, 1434, 1448, 1461, 1475, 1496, 1501, 1516, 1551, 1611, 1641, 1663, 1680, 3038, 3103, 3126, 3136, 3138, 3149, 3152, 3160, 3165, 3169, 3182, 3192, 3196, 3226, 3237, 3243
Zero-point energy: 161.1 kcal/mol
Entropy at 298.15 K (vibrations below 60 cm^-1 counted as 60): 486.5 J/(mol K)
Rotational constants (GHz): 1.251, 0.435, 0.360